## Conformers, calculated (isolated molecules, atoms numbered as in the SMILES, hydrogens last, machine-learned potential, ±0.4 kJ/mol)

### NS(=O)(=O)[C@H]1C[C@@]23CCCCN[C@H]2CCN[C@@H]13

conformer,shape,relative energy (kJ/mol)
1,H18-N1-S2-O3 66°; N1-S2-C5-C6 -37°; hydrogen bond N1-H···N16 2.21 Å,0.00
2,H18-N1-S2-O3 -37°; N1-S2-C5-C6 -39°; hydrogen bond N1-H···N16 2.20 Å,0.26
3,H18-N1-S2-O3 43°; N1-S2-C5-C6 -154°; hydrogen bond N16-H···O4 2.08 Å,3.71
4,H18-N1-S2-O3 -164°; N1-S2-C5-C6 -158°; hydrogen bond N16-H···O4 2.05 Å,4.68
5,H18-N1-S2-O3 43°; N1-S2-C5-C6 -154°; hydrogen bond N16-H···O4 2.10 Å,5.08

### NS(=O)(=O)[C@H]1C[C@@H]2C[C@@H]21

conformer,shape,relative energy (kJ/mol)
1,H10-N1-S2-O3 0°; N1-S2-C5-C6 -169°,0.00
2,H10-N1-S2-O3 -5°; N1-S2-C5-C6 71°,0.01
3,H10-N1-S2-O3 2°; N1-S2-C5-C6 -50°,1.03
4,H10-N1-S2-O3 -178°; N1-S2-C5-C6 70°,5.46
5,H10-N1-S2-O3 -44°; N1-S2-C5-C6 -52°,6.11

### NS(=O)(=O)C1C[C@H]2CC[C@@H]2C1

conformer,shape,relative energy (kJ/mol)
1,H12-N1-S2-O3 -128°; N1-S2-C5-C6 178°,0.00
2,H12-N1-S2-O3 4°; N1-S2-C5-C6 -66°,1.26

### NS(=O)(=O)[C@H]1C[C@@H]2CC[C@@H]2C1

conformer,shape,relative energy (kJ/mol)
1,H12-N1-S2-O3 -127°; N1-S2-C5-C6 62°,0.00
2,H12-N1-S2-O3 126°; N1-S2-C5-C6 67°,10.04
3,H12-N1-S2-O3 2°; N1-S2-C5-C6 -66°,12.91